Conformers of C=C(F)c1nc(C[C@H](O)NC(=O)c2ccccc2)no1 (calculated, gas phase, atoms numbered as in the SMILES, hydrogens last, ±0.004 eV):

conformer,shape,relative energy (eV)
1,C1-C2-C4-N5 -179°; N5-C6-C7-C8 -67°; C6-C7-C8-O9 177°; C7-C8-O9-H26 -180°; C7-C8-N10-C11 180°; hydrogen bond O9-H···O12 2.08 Å; hydrogen bond N10-H···N5 2.18 Å,0.000
2,C1-C2-C4-N5 178°; N5-C6-C7-C8 74°; C6-C7-C8-O9 179°; C7-C8-O9-H26 178°; C7-C8-N10-C11 179°; hydrogen bond O9-H···O12 2.15 Å,0.061
3,C1-C2-C4-N5 -178°; N5-C6-C7-C8 -46°; C6-C7-C8-O9 65°; C7-C8-O9-H26 -44°; C7-C8-N10-C11 -74°; hydrogen bond O9-H···N5 2.02 Å,0.117
4,C1-C2-C4-N5 -180°; N5-C6-C7-C8 -46°; C6-C7-C8-O9 66°; C7-C8-O9-H26 -43°; C7-C8-N10-C11 -71°; hydrogen bond O9-H···N5 2.02 Å,0.138